Enthalpies of homolysis (computed, gas phase, 298.15 K, from a machine-learned potential, ±2 kJ/mol)

CCCOC(=O)NCBr:

{"bond": "N-H", "radicals_formed": "CCCOC(=O)[N]CBr + hydrogen atom, [H]", "enthalpy_of_homolysis_kj_per_mol": 456}
{"bond": "C-H", "radicals_formed": "[CH2]CCOC(=O)NCBr + hydrogen atom, [H]", "enthalpy_of_homolysis_kj_per_mol": 426}
{"bond": "C-N", "radicals_formed": "CCCO[C]=O + [NH]CBr", "enthalpy_of_homolysis_kj_per_mol": 423}
{"bond": "C-O", "radicals_formed": "CCC[O] + O=[C]NCBr", "enthalpy_of_homolysis_kj_per_mol": 422}
{"bond": "C-H", "radicals_formed": "C[CH]COC(=O)NCBr + hydrogen atom, [H]", "enthalpy_of_homolysis_kj_per_mol": 416}
{"bond": "C-H", "radicals_formed": "CC[CH]OC(=O)NCBr + hydrogen atom, [H]", "enthalpy_of_homolysis_kj_per_mol": 415}
{"bond": "C-H", "radicals_formed": "CCCOC(=O)N[CH]Br + hydrogen atom, [H]", "enthalpy_of_homolysis_kj_per_mol": 402}
{"bond": "C-N", "radicals_formed": "CCCOC([NH])=O + [CH2]Br", "enthalpy_of_homolysis_kj_per_mol": 401}
{"bond": "C-O", "radicals_formed": "[CH2]CC + [O]C(=O)NCBr", "enthalpy_of_homolysis_kj_per_mol": 382}
{"bond": "C-C", "radicals_formed": "methyl radical, [CH3] + [CH2]COC(=O)NCBr", "enthalpy_of_homolysis_kj_per_mol": 377}
{"bond": "C-C", "radicals_formed": "ethyl radical, [CH2]C + [CH2]OC(=O)NCBr", "enthalpy_of_homolysis_kj_per_mol": 373}
{"bond": "C-Br", "radicals_formed": "[CH2]NC(=O)OCCC + bromine atom, [Br]", "enthalpy_of_homolysis_kj_per_mol": 271}

CCCOC(=O)NCC:

{"bond": "N-H", "radicals_formed": "CCCOC(=O)[N]CC + hydrogen atom, [H]", "enthalpy_of_homolysis_kj_per_mol": 449}
{"bond": "C-H", "radicals_formed": "[CH2]CNC(=O)OCCC + hydrogen atom, [H]", "enthalpy_of_homolysis_kj_per_mol": 428}
{"bond": "C-H", "radicals_formed": "[CH2]CCOC(=O)NCC + hydrogen atom, [H]", "enthalpy_of_homolysis_kj_per_mol": 425}
{"bond": "C-N", "radicals_formed": "CCCO[C]=O + CC[NH]", "enthalpy_of_homolysis_kj_per_mol": 423}
{"bond": "C-H", "radicals_formed": "C[CH]COC(=O)NCC + hydrogen atom, [H]", "enthalpy_of_homolysis_kj_per_mol": 416}
{"bond": "C-O", "radicals_formed": "CCC[O] + CCN[C]=O", "enthalpy_of_homolysis_kj_per_mol": 415}
{"bond": "C-H", "radicals_formed": "CC[CH]OC(=O)NCC + hydrogen atom, [H]", "enthalpy_of_homolysis_kj_per_mol": 410}
{"bond": "C-N", "radicals_formed": "CCCOC([NH])=O + ethyl radical, [CH2]C", "enthalpy_of_homolysis_kj_per_mol": 401}
{"bond": "C-H", "radicals_formed": "C[CH]NC(=O)OCCC + hydrogen atom, [H]", "enthalpy_of_homolysis_kj_per_mol": 391}
{"bond": "C-C", "radicals_formed": "methyl radical, [CH3] + [CH2]COC(=O)NCC", "enthalpy_of_homolysis_kj_per_mol": 380}
{"bond": "C-O", "radicals_formed": "[CH2]CC + CCNC([O])=O", "enthalpy_of_homolysis_kj_per_mol": 375}
{"bond": "C-C", "radicals_formed": "ethyl radical, [CH2]C + [CH2]OC(=O)NCC", "enthalpy_of_homolysis_kj_per_mol": 372}
{"bond": "C-C", "radicals_formed": "[CH2]NC(=O)OCCC + methyl radical, [CH3]", "enthalpy_of_homolysis_kj_per_mol": 351}

CCCOC(=O)NCC(C)(C)C:

{"bond": "N-H", "radicals_formed": "CCCOC(=O)[N]CC(C)(C)C + hydrogen atom, [H]", "enthalpy_of_homolysis_kj_per_mol": 448}
{"bond": "C-H", "radicals_formed": "[CH2]C(C)(C)CNC(=O)OCCC + hydrogen atom, [H]", "enthalpy_of_homolysis_kj_per_mol": 428}
{"bond": "C-H", "radicals_formed": "[CH2]CCOC(=O)NCC(C)(C)C + hydrogen atom, [H]", "enthalpy_of_homolysis_kj_per_mol": 424}
{"bond": "C-N", "radicals_formed": "CCCO[C]=O + CC(C)(C)C[NH]", "enthalpy_of_homolysis_kj_per_mol": 424}
{"bond": "C-H", "radicals_formed": "C[CH]COC(=O)NCC(C)(C)C + hydrogen atom, [H]", "enthalpy_of_homolysis_kj_per_mol": 416}
{"bond": "C-O", "radicals_formed": "CCC[O] + CC(C)(C)CN[C]=O", "enthalpy_of_homolysis_kj_per_mol": 416}
{"bond": "C-H", "radicals_formed": "CC[CH]OC(=O)NCC(C)(C)C + hydrogen atom, [H]", "enthalpy_of_homolysis_kj_per_mol": 410}
{"bond": "C-N", "radicals_formed": "CCCOC([NH])=O + [CH2]C(C)(C)C", "enthalpy_of_homolysis_kj_per_mol": 408}
{"bond": "C-H", "radicals_formed": "CCCOC(=O)N[CH]C(C)(C)C + hydrogen atom, [H]", "enthalpy_of_homolysis_kj_per_mol": 398}
{"bond": "C-C", "radicals_formed": "methyl radical, [CH3] + [CH2]COC(=O)NCC(C)(C)C", "enthalpy_of_homolysis_kj_per_mol": 380}
{"bond": "C-O", "radicals_formed": "[CH2]CC + CC(C)(C)CNC([O])=O", "enthalpy_of_homolysis_kj_per_mol": 374}
{"bond": "C-C", "radicals_formed": "ethyl radical, [CH2]C + [CH2]OC(=O)NCC(C)(C)C", "enthalpy_of_homolysis_kj_per_mol": 372}
{"bond": "C-C", "radicals_formed": "CCCOC(=O)NC[C](C)C + methyl radical, [CH3]", "enthalpy_of_homolysis_kj_per_mol": 370}
{"bond": "C-C", "radicals_formed": "[CH2]NC(=O)OCCC + tert-butyl radical, C[C](C)C", "enthalpy_of_homolysis_kj_per_mol": 343}

CCCOC(=O)NCC(C)=O:

{"bond": "N-H", "radicals_formed": "CCCOC(=O)[N]CC(C)=O + hydrogen atom, [H]", "enthalpy_of_homolysis_kj_per_mol": 458}
{"bond": "C-N", "radicals_formed": "CCCO[C]=O + CC(=O)C[NH]", "enthalpy_of_homolysis_kj_per_mol": 426}
{"bond": "C-H", "radicals_formed": "[CH2]CCOC(=O)NCC(C)=O + hydrogen atom, [H]", "enthalpy_of_homolysis_kj_per_mol": 425}
{"bond": "C-O", "radicals_formed": "CCC[O] + CC(=O)CN[C]=O", "enthalpy_of_homolysis_kj_per_mol": 416}
{"bond": "C-H", "radicals_formed": "C[CH]COC(=O)NCC(C)=O + hydrogen atom, [H]", "enthalpy_of_homolysis_kj_per_mol": 416}
{"bond": "C-H", "radicals_formed": "CC[CH]OC(=O)NCC(C)=O + hydrogen atom, [H]", "enthalpy_of_homolysis_kj_per_mol": 410}
{"bond": "C-H", "radicals_formed": "[CH2]C(=O)CNC(=O)OCCC + hydrogen atom, [H]", "enthalpy_of_homolysis_kj_per_mol": 403}
{"bond": "C-N", "radicals_formed": "CCCOC([NH])=O + [CH2]C(C)=O", "enthalpy_of_homolysis_kj_per_mol": 381}
{"bond": "C-C", "radicals_formed": "methyl radical, [CH3] + [CH2]COC(=O)NCC(C)=O", "enthalpy_of_homolysis_kj_per_mol": 380}
{"bond": "C-O", "radicals_formed": "[CH2]CC + CC(=O)CNC([O])=O", "enthalpy_of_homolysis_kj_per_mol": 376}
{"bond": "C-C", "radicals_formed": "ethyl radical, [CH2]C + [CH2]OC(=O)NCC(C)=O", "enthalpy_of_homolysis_kj_per_mol": 372}
{"bond": "C-C", "radicals_formed": "CCCOC(=O)NC[C]=O + methyl radical, [CH3]", "enthalpy_of_homolysis_kj_per_mol": 362}
{"bond": "C-H", "radicals_formed": "CCCOC(=O)N[CH]C(C)=O + hydrogen atom, [H]", "enthalpy_of_homolysis_kj_per_mol": 338}
{"bond": "C-C", "radicals_formed": "[CH2]NC(=O)OCCC + acetyl radical, C[C]=O", "enthalpy_of_homolysis_kj_per_mol": 327}